Calculated conformers (isolated molecules, atoms numbered as in the SMILES, hydrogens last, ±0.4 kJ/mol)

C/C(=C/c1ccc(N)cc1)CN

conformer: shape | energy above the lowest (kJ/mol)
1: C2-C3-C4-C5 42°; C6-C7-N8-H19 156°; C1-C2-C11-N12 69°; C2-C11-N12-H25 66° | 0.0
2: C2-C3-C4-C5 -145°; C6-C7-N8-H19 -27°; C1-C2-C11-N12 84°; C2-C11-N12-H25 -54° | 0.2
3: C2-C3-C4-C5 37°; C6-C7-N8-H19 -157°; C1-C2-C11-N12 84°; C2-C11-N12-H25 -53° | 0.4
4: C2-C3-C4-C5 -134°; C6-C7-N8-H19 -27°; C1-C2-C11-N12 -50°; C2-C11-N12-H25 -67° | 1.7
5: C2-C3-C4-C5 -136°; C6-C7-N8-H19 27°; C1-C2-C11-N12 -51°; C2-C11-N12-H25 -67° | 2.0

C/C(=C\c1ccc(N)cc1)CN

1: C2-C3-C4-C5 36°; C6-C7-N8-H19 -27°; C1-C2-C11-N12 64°; C2-C11-N12-H25 68° | 0.0
2: C2-C3-C4-C5 145°; C6-C7-N8-H19 -156°; C1-C2-C11-N12 63°; C2-C11-N12-H25 -63° | 0.7
3: C2-C3-C4-C5 -144°; C6-C7-N8-H19 27°; C1-C2-C11-N12 66°; C2-C11-N12-H25 51° | 1.8
4: C2-C3-C4-C5 143°; C6-C7-N8-H19 156°; C1-C2-C11-N12 174°; C2-C11-N12-H25 175° | 1.9
5: C2-C3-C4-C5 92°; C6-C7-N8-H19 -28°; C1-C2-C11-N12 180°; C2-C11-N12-H25 -59° | 6.7

C/C(=C/c1ccc(N)cc1)c1ccc(C)cc1

1: C2-C3-C4-C5 -34°; C6-C7-N8-H24 -156°; C1-C2-C11-C12 -53° | 0.0
2: C2-C3-C4-C5 -35°; C6-C7-N8-H24 28°; C1-C2-C11-C12 -54° | 0.2
3: C2-C3-C4-C5 -147°; C6-C7-N8-H24 -155°; C1-C2-C11-C12 -124° | 0.2
4: C2-C3-C4-C5 -150°; C6-C7-N8-H24 156°; C1-C2-C11-C12 54° | 0.2
5: C2-C3-C4-C5 148°; C6-C7-N8-H24 -27°; C1-C2-C11-C12 125° | 0.2

C/C(=C\c1ccc(N)cc1)c1ccc(C)cc1

1: C2-C3-C4-C5 41°; C6-C7-N8-H24 -28°; C1-C2-C11-C12 -29° | 0.0
2: C2-C3-C4-C5 -39°; C6-C7-N8-H24 -155°; C1-C2-C11-C12 -41° | 0.4
3: C2-C3-C4-C5 -143°; C6-C7-N8-H24 26°; C1-C2-C11-C12 39° | 0.4

C/C(=C/c1ccc(N)cc1)c1ccc(F)cc1

1: C2-C3-C4-C5 -35°; C6-C7-N8-H24 -156°; C1-C2-C11-C12 126° | 0.0
2: C2-C3-C4-C5 -37°; C6-C7-N8-H24 27°; C1-C2-C11-C12 126° | 0.1

C/C(=C/c1ccc(N)cc1)c1ccccc1

1: C2-C3-C4-C5 35°; C6-C7-N8-H23 27°; C1-C2-C11-C12 52° | 0.0
2: C2-C3-C4-C5 36°; C6-C7-N8-H23 27°; C1-C2-C11-C12 55° | 0.0
3: C2-C3-C4-C5 -35°; C6-C7-N8-H23 156°; C1-C2-C11-C12 123° | 0.1